Computed geometry and vibrations (gas phase, Å, at the energy minimum):

C[C@H]1CO[C@@]2(S(=O)(=O)c3cnncc3O)COC[C@]2([N+](=O)[O-])C1, C12H15N3O7S

38
C[C@H]1CO[C@@]2(S(=O)(=O)c3cnncc3O)COC[C@]2([N+](=O)[O-])C1
H 2.36 -2.39 -1.50
C 0.38 2.31 0.08
C -0.39 2.05 1.40
H 1.28 -5.56 -0.43
H -1.57 -1.00 -1.92
H -1.76 0.64 2.28
C -1.04 3.33 1.92
H 1.44 2.11 0.22
C 1.00 -4.70 0.16
H -0.06 -1.91 2.39
H -1.58 3.16 2.85
C -0.14 1.39 -1.00
C -1.49 0.99 1.29
N 0.31 -4.94 1.26
C -0.50 -0.85 -1.78
N -1.54 1.91 -1.42
O -2.45 1.12 -1.61
H 0.00 -1.81 -1.79
H -2.39 1.41 0.83
C 0.58 1.17 -2.32
H 1.65 1.08 -2.16
C -0.27 -0.05 -0.49
O 0.03 -0.04 -2.83
H 0.27 3.34 -0.25
O -1.62 3.12 -1.58
H -0.29 4.09 2.11
H -1.75 3.73 1.19
S 1.36 -0.69 0.20
O 2.36 -0.71 -0.85
O -1.16 -0.22 0.55
C 0.96 -2.37 0.55
C 1.38 -3.41 -0.27
H 0.38 1.97 -3.04
H 0.33 1.70 2.14
C 0.25 -2.69 1.71
O 2.08 -3.31 -1.39
N -0.07 -3.93 2.06
O 1.66 -0.05 1.45

Frequencies (harmonic, cm-1): 31, 47, 54, 62, 93, 120, 134, 143, 168, 198, 208, 215, 247, 254, 257, 266, 298, 314, 345, 349, 360, 363, 388, 417, 432, 449, 480, 483, 512, 546, 559, 579, 602, 626, 641, 666, 716, 724, 745, 776, 795, 825, 832, 862, 882, 922, 930, 934, 941, 952, 960, 996, 1017, 1050, 1063, 1083, 1106, 1115, 1137, 1150, 1159, 1170, 1198, 1215, 1218, 1223, 1241, 1242, 1252, 1278, 1303, 1312, 1341, 1344, 1353, 1356, 1370, 1376, 1391, 1406, 1415, 1424, 1439, 1480, 1496, 1506, 1509, 1522, 1531, 1536, 1606, 1613, 1620, 3034, 3063, 3073, 3084, 3087, 3105, 3116, 3121, 3133, 3135, 3140, 3147, 3198, 3212, 3569
Zero-point energy: 181.7 kcal/mol
Entropy at 298.15 K (vibrations below 60 cm^-1 counted as 60): 599.5 J/(mol K)
Rotational constants (GHz): 0.487, 0.201, 0.181

C[C@H]1CO[C@@]2(S(=O)(=O)c3cnncc3O)COC[C@@]2([N+](=O)[O-])C1, C12H15N3O7S

38
C[C@H]1CO[C@@]2(S(=O)(=O)c3cnncc3O)COC[C@@]2([N+](=O)[O-])C1
H 0.77 -1.04 -2.92
N 1.79 -0.41 -0.52
C 0.26 2.32 0.33
H 1.67 -3.50 3.50
H -1.94 -0.94 -2.47
O 2.68 -0.88 -1.20
H 0.42 2.32 -1.80
N -0.01 -2.45 4.02
O 1.52 -3.45 0.95
H 1.43 0.58 -3.25
O -2.33 -2.21 -0.47
O 1.75 -0.42 0.71
C -0.75 -0.15 -0.79
H -2.34 0.72 -2.01
C 0.68 0.30 -1.22
C -0.50 -2.14 1.34
O 0.03 -2.66 -1.14
O -0.61 0.51 -3.09
C 0.88 1.80 -0.96
C 0.81 -2.96 3.13
N -1.12 -1.79 3.64
O -1.33 0.49 0.30
C 0.39 3.83 0.42
H -0.04 4.21 1.34
H 1.44 4.13 0.39
C 0.67 0.02 -2.72
C -1.35 -1.65 2.35
H -1.72 2.35 -0.53
H -0.12 4.32 -0.42
C -1.20 1.91 0.33
H -1.70 2.22 1.24
S -0.94 -1.93 -0.34
H -2.25 -1.13 2.08
H 0.74 1.85 1.18
H 1.26 -3.33 0.02
C -1.52 0.01 -2.14
H 1.95 2.01 -1.00
C 0.62 -2.86 1.73

Frequencies (harmonic, cm-1): 28, 48, 57, 76, 95, 110, 128, 167, 174, 185, 202, 222, 232, 241, 249, 273, 288, 289, 298, 325, 349, 374, 377, 415, 438, 450, 476, 491, 516, 542, 548, 567, 598, 613, 638, 693, 703, 740, 759, 773, 789, 853, 876, 881, 884, 922, 937, 954, 956, 967, 992, 993, 1006, 1049, 1064, 1084, 1104, 1116, 1127, 1155, 1159, 1176, 1188, 1201, 1217, 1225, 1250, 1263, 1276, 1289, 1306, 1326, 1326, 1344, 1354, 1358, 1369, 1396, 1401, 1415, 1419, 1427, 1442, 1482, 1485, 1504, 1508, 1509, 1517, 1524, 1599, 1611, 1619, 3001, 3034, 3037, 3064, 3070, 3071, 3092, 3110, 3121, 3125, 3131, 3152, 3199, 3214, 3610
Zero-point energy: 181.5 kcal/mol
Entropy at 298.15 K (vibrations below 60 cm^-1 counted as 60): 600.1 J/(mol K)
Rotational constants (GHz): 0.391, 0.236, 0.217

C#CC/C(O)=C/CC(=O)O, C7H8O3

18
C#CC/C(O)=C/CC(=O)O
H 1.20 2.87 2.56
C -0.23 -0.31 0.42
C 0.60 -2.27 -1.54
O -0.08 2.75 0.70
H 1.28 -4.33 -0.86
H -0.74 0.11 2.46
C -0.03 1.89 1.56
C -0.78 0.60 1.50
H -0.72 1.83 -0.76
C -0.28 -0.03 -0.88
H 0.96 -0.47 -2.54
C 0.96 -3.36 -1.18
H 0.21 -1.25 0.72
O 0.74 2.03 2.64
C 0.16 -0.96 -1.98
O -0.77 1.12 -1.42
H -0.67 -1.06 -2.68
H -1.82 0.85 1.28

Frequencies (harmonic, cm-1): 46, 55, 114, 122, 158, 224, 285, 328, 359, 421, 476, 556, 575, 622, 644, 659, 671, 690, 767, 795, 828, 916, 956, 977, 1003, 1082, 1163, 1201, 1235, 1254, 1316, 1320, 1381, 1422, 1453, 1469, 1487, 1729, 1780, 2183, 3044, 3050, 3080, 3147, 3225, 3464, 3595, 3756
Zero-point energy: 87.3 kcal/mol
Entropy at 298.15 K (vibrations below 60 cm^-1 counted as 60): 419.5 J/(mol K)
Rotational constants (GHz): 2.636, 0.701, 0.597

N=C(CCN)CC(=O)O, C5H10N2O2

19
N=C(CCN)CC(=O)O
H -1.52 -0.44 0.62
C 1.26 -1.45 0.60
H 1.75 -2.18 -1.24
H 0.15 -2.02 -1.02
H 2.19 0.25 -0.34
H -1.61 1.71 -1.40
N 1.01 -2.28 -0.56
O -3.12 1.72 1.19
C 1.36 0.06 0.34
C -2.31 1.49 0.34
H 0.87 1.03 -1.94
H 2.19 -1.78 1.06
C 0.10 0.62 -0.24
H 1.58 0.57 1.28
O -2.42 1.96 -0.90
H -0.84 0.76 1.68
C -1.12 0.58 0.64
N -0.01 1.06 -1.43
H 0.47 -1.64 1.33

Frequencies (harmonic, cm-1): 34, 39, 81, 124, 178, 261, 302, 386, 392, 417, 514, 555, 617, 679, 811, 820, 864, 879, 901, 919, 940, 979, 1033, 1070, 1126, 1171, 1218, 1250, 1293, 1298, 1348, 1386, 1397, 1432, 1448, 1482, 1504, 1513, 1668, 1703, 1828, 3032, 3039, 3059, 3086, 3108, 3114, 3297, 3491, 3503, 3590
Zero-point energy: 100.3 kcal/mol
Entropy at 298.15 K (vibrations below 60 cm^-1 counted as 60): 408.9 J/(mol K)
Rotational constants (GHz): 3.202, 0.836, 0.761

CNc1ccc(N)c(F)c1, C7H9FN2

19
CNc1ccc(N)c(F)c1
C 1.49 -0.38 -1.20
C -0.00 0.81 0.29
F -0.92 -2.69 0.13
C -0.25 -1.54 -0.11
C -1.67 2.10 1.54
H -1.74 1.46 2.41
H 0.81 -3.60 -1.17
H 2.33 -0.37 -1.88
N -0.35 2.00 0.94
C 0.83 -1.59 -0.98
C -0.69 -0.38 0.52
N 1.17 -2.78 -1.64
H 2.16 -2.86 -1.80
H -2.47 1.83 0.85
C 1.09 0.79 -0.58
H 1.64 1.70 -0.77
H -1.82 3.13 1.87
H -1.54 -0.45 1.17
H -0.09 2.81 0.41

Frequencies (harmonic, cm-1): 83, 148, 198, 223, 242, 263, 291, 344, 376, 450, 472, 493, 566, 610, 621, 685, 731, 742, 806, 825, 848, 940, 964, 1079, 1090, 1152, 1167, 1177, 1199, 1269, 1297, 1349, 1364, 1451, 1472, 1499, 1520, 1534, 1569, 1648, 1652, 1697, 2994, 3082, 3137, 3172, 3188, 3222, 3556, 3608, 3656
Zero-point energy: 96.8 kcal/mol
Entropy at 298.15 K (vibrations below 60 cm^-1 counted as 60): 392.8 J/(mol K)
Rotational constants (GHz): 2.682, 0.907, 0.683

CSc1ccc(-c2ccccc2)s1, C11H10S2

23
CSc1ccc(-c2ccccc2)s1
H -0.36 1.43 2.23
C -0.26 2.01 1.32
H -0.92 -5.51 -1.65
C 0.76 -2.47 -0.43
H 1.14 -0.40 2.17
C -0.08 3.47 -1.03
H -0.01 4.04 -1.95
S 0.86 -4.01 -1.26
H -0.85 3.85 2.24
H 0.52 1.63 -1.96
C -0.87 -4.55 -1.14
H -0.68 5.16 0.15
H -1.52 -3.84 -1.64
C -0.55 3.37 1.32
C 1.09 -2.19 0.87
C 0.12 1.36 0.14
H 1.46 -2.94 1.54
C 0.91 -0.82 1.20
S 0.22 -1.05 -1.25
C -0.46 4.10 0.14
C 0.21 2.11 -1.04
C 0.43 -0.07 0.15
H -1.16 -4.67 -0.10

Frequencies (harmonic, cm-1): 33, 46, 64, 96, 126, 160, 227, 240, 277, 343, 389, 409, 476, 490, 552, 595, 626, 650, 702, 706, 721, 752, 769, 822, 855, 902, 929, 968, 976, 987, 993, 1005, 1014, 1020, 1053, 1091, 1102, 1174, 1202, 1228, 1267, 1311, 1350, 1352, 1362, 1472, 1474, 1481, 1489, 1528, 1572, 1625, 1651, 3050, 3148, 3150, 3177, 3183, 3192, 3200, 3209, 3210, 3225
Zero-point energy: 110.7 kcal/mol
Entropy at 298.15 K (vibrations below 60 cm^-1 counted as 60): 464.2 J/(mol K)
Rotational constants (GHz): 2.102, 0.287, 0.268